## Computed bond strengths of CC#CCC(=O)CO (gas phase, 298.15 K, ±0.5 kcal/mol)

{"bond": "C-C", "radicals_formed": "[CH2]C#CC + O=[C]CO", "bond_dissociation_enthalpy_kcal_per_mol": 74.4}
{"bond": "C-H", "radicals_formed": "CC#CCC(=O)[CH]O + hydrogen atom ([H])", "bond_dissociation_enthalpy_kcal_per_mol": 80.3}
{"bond": "C-H", "radicals_formed": "CC#C[CH]C(=O)CO + hydrogen atom ([H])", "bond_dissociation_enthalpy_kcal_per_mol": 82.6}
{"bond": "C-C", "radicals_formed": "CC#CC[C]=O + [CH2]O", "bond_dissociation_enthalpy_kcal_per_mol": 83.5}
{"bond": "C-O", "radicals_formed": "[CH2]C(=O)CC#CC + hydroxyl radical ([OH])", "bond_dissociation_enthalpy_kcal_per_mol": 89.8}
{"bond": "C-H", "radicals_formed": "[CH2]C#CCC(=O)CO + hydrogen atom ([H])", "bond_dissociation_enthalpy_kcal_per_mol": 91.4}
{"bond": "O-H", "radicals_formed": "CC#CCC(=O)C[O] + hydrogen atom ([H])", "bond_dissociation_enthalpy_kcal_per_mol": 108.4}
{"bond": "C-C", "radicals_formed": "[C]#CC + [CH2]C(=O)CO", "bond_dissociation_enthalpy_kcal_per_mol": 117.7}
{"bond": "C-C", "radicals_formed": "methyl radical ([CH3]) + [C]#CCC(=O)CO", "bond_dissociation_enthalpy_kcal_per_mol": 126.7}